Conformers (computed, isolated molecules, atoms numbered as in the SMILES, hydrogens last, machine-learned potential, ±0.1 kcal/mol)

CC(=O)SCC(=O)O:

| conformer | shape | ΔE (kcal/mol) |
| --- | --- | --- |
| 1 | C1-C2-S4-C5 -173°; C2-S4-C5-C6 -82°; S4-C5-C6-O7 -107°; C5-C6-O8-H14 -2°; hydrogen bond O8-H···O3 1.82 Å | 0.00 |
| 2 | C1-C2-S4-C5 -178°; C2-S4-C5-C6 62°; S4-C5-C6-O7 -159°; C5-C6-O8-H14 179° | 1.12 |
| 3 | C1-C2-S4-C5 179°; C2-S4-C5-C6 -179°; S4-C5-C6-O7 1°; C5-C6-O8-H14 -180° | 1.60 |

N#C[C@](O)(CC1CCC1)c1ccccc1:

| conformer | shape | ΔE (kcal/mol) |
| --- | --- | --- |
| 1 | C2-C3-O4-H16 69°; C2-C3-C5-C6 -62°; C3-C5-C6-C7 176°; C2-C3-C10-C11 12° | 0.00 |
| 2 | C2-C3-O4-H16 66°; C2-C3-C5-C6 -64°; C3-C5-C6-C7 179°; C2-C3-C10-C11 15° | 0.22 |
| 3 | C2-C3-O4-H16 66°; C2-C3-C5-C6 58°; C3-C5-C6-C7 75°; C2-C3-C10-C11 -158° | 0.68 |
| 4 | C2-C3-O4-H16 62°; C2-C3-C5-C6 -178°; C3-C5-C6-C7 -71°; C2-C3-C10-C11 -145° | 1.03 |
| 5 | C2-C3-O4-H16 -61°; C2-C3-C5-C6 -177°; C3-C5-C6-C7 83°; C2-C3-C10-C11 49° | 1.46 |

CC(C)[C@H]1CCC(=O)[C@H](C)C1:

| conformer | shape | ΔE (kcal/mol) |
| --- | --- | --- |
| 1 | C1-C2-C4-C5 179° | 0.00 |
| 2 | C1-C2-C4-C5 169° | 0.06 |
| 3 | C1-C2-C4-C5 179° | 1.45 |
| 4 | C1-C2-C4-C5 -73° | 1.57 |
| 5 | C1-C2-C4-C5 57° | 1.59 |

CC(C)[C@H]1CCC(=O)[C@@H](C)C1:

| conformer | shape | ΔE (kcal/mol) |
| --- | --- | --- |
| 1 | C1-C2-C4-C5 -67° | 0.00 |
| 2 | C1-C2-C4-C5 180° | 0.02 |
| 3 | C1-C2-C4-C5 66° | 3.50 |
| 4 | C1-C2-C4-C5 176° | 3.54 |

CCOc1cncn1C(N)=O:

| conformer | shape | ΔE (kcal/mol) |
| --- | --- | --- |
| 1 | C1-C2-O3-C4 -180°; C2-O3-C4-C5 0°; C7-N8-C9-N10 -179°; N8-C9-N10-H19 -1° | 0.00 |
| 2 | C1-C2-O3-C4 79°; C2-O3-C4-C5 3°; C7-N8-C9-N10 -178°; N8-C9-N10-H19 -178° | 1.01 |
| 3 | C1-C2-O3-C4 77°; C2-O3-C4-C5 -87°; C7-N8-C9-N10 -172°; N8-C9-N10-H19 13° | 2.43 |
| 4 | C1-C2-O3-C4 -179°; C2-O3-C4-C5 -1°; C7-N8-C9-N10 -26°; N8-C9-N10-H19 -174° | 6.02 |